Conformers (computed, isolated molecules, atoms numbered as in the SMILES, hydrogens last, from a machine-learned potential, ±0.1 kcal/mol)

CO[C@@](O)(CN)c1ccc(F)cc1:

| conformer | shape | energy above the lowest (kcal/mol) |
| --- | --- | --- |
| 1 | C1-O2-C3-O4 56°; O2-C3-O4-H17 79°; O2-C3-C5-N6 -69°; C3-C5-N6-H20 -165°; O2-C3-C7-C8 141°; hydrogen bond O4-H···N6 2.06 Å | 0.00 |
| 2 | C1-O2-C3-O4 57°; O2-C3-O4-H17 140°; O2-C3-C5-N6 -167°; C3-C5-N6-H20 -78°; O2-C3-C7-C8 -44°; hydrogen bond O4-H···N6 2.07 Å | 3.14 |
| 3 | C1-O2-C3-O4 57°; O2-C3-O4-H17 64°; O2-C3-C5-N6 -62°; C3-C5-N6-H20 48°; O2-C3-C7-C8 140° | 3.62 |
| 4 | C1-O2-C3-O4 53°; O2-C3-O4-H17 -82°; O2-C3-C5-N6 -62°; C3-C5-N6-H20 57°; O2-C3-C7-C8 -28° | 4.91 |
| 5 | C1-O2-C3-O4 63°; O2-C3-O4-H17 53°; O2-C3-C5-N6 -179°; C3-C5-N6-H20 62°; O2-C3-C7-C8 134° | 5.53 |

CC(=O)CC(C)=C=O:

| conformer | shape | energy above the lowest (kcal/mol) |
| --- | --- | --- |
| 1 | C1-C2-C4-C5 84°; C2-C4-C5-C6 69° | 0.00 |
| 2 | C1-C2-C4-C5 -171°; C2-C4-C5-C6 65° | 0.30 |
| 3 | C1-C2-C4-C5 -176°; C2-C4-C5-C6 67° | 0.33 |
| 4 | C1-C2-C4-C5 177°; C2-C4-C5-C6 68° | 0.42 |

16
CC(=O)CC(C)=C=O conformer 1, 0.00 kcal/mol
C 0.660 -0.641 2.007
C -0.358 0.231 1.323
O -1.522 0.257 1.658
C 0.134 1.059 0.147
C 0.107 0.200 -1.097
C -1.213 -0.224 -1.685
C 1.241 -0.188 -1.635
O 2.251 -0.524 -2.112
H 1.274 -1.163 1.274
H 1.324 -0.008 2.598
H 0.165 -1.352 2.660
H -0.538 1.908 0.020
H 1.142 1.426 0.340
H -1.074 -0.876 -2.545
H -1.781 0.650 -2.006
H -1.812 -0.754 -0.945

16
CC(=O)CC(C)=C=O conformer 2, 0.30 kcal/mol
C 1.498 2.081 -0.046
C 0.272 1.205 -0.088
O -0.761 1.566 -0.602
C 0.427 -0.168 0.553
C -0.733 -1.088 0.318
C -1.056 -1.561 -1.075
C -1.483 -1.451 1.333
O -2.142 -1.781 2.237
H 1.923 2.103 0.958
H 2.258 1.668 -0.710
H 1.245 3.086 -0.368
H 1.351 -0.611 0.167
H 0.602 -0.007 1.619
H -1.893 -2.255 -1.076
H -0.196 -2.073 -1.509
H -1.313 -0.714 -1.710

16
CC(=O)CC(C)=C=O conformer 3, 0.33 kcal/mol
C 0.875 -2.307 -0.747
C -0.044 -1.142 -0.476
O -1.247 -1.257 -0.483
C 0.645 0.188 -0.201
C -0.293 1.304 0.155
C -1.070 1.260 1.444
C -0.443 2.308 -0.679
O -0.566 3.204 -1.415
H 1.465 -2.109 -1.642
H 0.290 -3.210 -0.887
H 1.574 -2.439 0.078
H 1.245 0.432 -1.080
H 1.364 0.027 0.610
H -1.727 0.392 1.458
H -0.388 1.195 2.293
H -1.679 2.152 1.571

16
CC(=O)CC(C)=C=O conformer 4, 0.42 kcal/mol
C 1.658 0.848 1.796
C 0.477 0.191 1.128
O -0.451 -0.260 1.759
C 0.543 0.120 -0.391
C -0.605 -0.600 -1.032
C -1.989 -0.007 -1.001
C -0.391 -1.763 -1.603
O -0.196 -2.791 -2.120
H 2.498 0.153 1.783
H 1.967 1.742 1.256
H 1.415 1.092 2.825
H 0.589 1.153 -0.756
H 1.503 -0.326 -0.661
H -1.983 0.982 -1.462
H -2.336 0.090 0.026
H -2.699 -0.624 -1.547

CCC(=O)[C@@H]1C[C@@H]1S[C@@H]1[C@@H]2CCC[C@@H]2C[C@H]1OC(F)(F)F:

| conformer | shape | energy above the lowest (kcal/mol) |
| --- | --- | --- |
| 1 | C1-C2-C3-O4 1°; C2-C3-C5-C6 179°; C6-C7-S8-C9 62°; C7-S8-C9-C10 -160°; C15-C16-O17-C18 -93° | 0.00 |
| 2 | C1-C2-C3-O4 3°; C2-C3-C5-C6 -176°; C6-C7-S8-C9 -153°; C7-S8-C9-C10 -86°; C15-C16-O17-C18 -100° | 0.13 |
| 3 | C1-C2-C3-O4 -1°; C2-C3-C5-C6 -175°; C6-C7-S8-C9 -155°; C7-S8-C9-C10 -89°; C15-C16-O17-C18 -95° | 0.69 |
| 4 | C1-C2-C3-O4 115°; C2-C3-C5-C6 180°; C6-C7-S8-C9 58°; C7-S8-C9-C10 -162°; C15-C16-O17-C18 -97° | 0.69 |
| 5 | C1-C2-C3-O4 2°; C2-C3-C5-C6 179°; C6-C7-S8-C9 73°; C7-S8-C9-C10 -70°; C15-C16-O17-C18 -98° | 0.94 |

CCC(=O)[C@@H]1C[C@@H]1S[C@@H]1[C@H]2CCC[C@H]2C[C@H]1OC(F)(F)F:

| conformer | shape | energy above the lowest (kcal/mol) |
| --- | --- | --- |
| 1 | C1-C2-C3-O4 1°; C2-C3-C5-C6 -162°; C6-C7-S8-C9 -163°; C7-S8-C9-C10 56°; C15-C16-O17-C18 -103° | 0.00 |
| 2 | C1-C2-C3-O4 0°; C2-C3-C5-C6 180°; C6-C7-S8-C9 55°; C7-S8-C9-C10 -169°; C15-C16-O17-C18 -101° | 0.85 |
| 3 | C1-C2-C3-O4 1°; C2-C3-C5-C6 172°; C6-C7-S8-C9 63°; C7-S8-C9-C10 -169°; C15-C16-O17-C18 -101° | 0.87 |
| 4 | C1-C2-C3-O4 -7°; C2-C3-C5-C6 -3°; C6-C7-S8-C9 -171°; C7-S8-C9-C10 -178°; C15-C16-O17-C18 -60° | 1.32 |
| 5 | C1-C2-C3-O4 -1°; C2-C3-C5-C6 174°; C6-C7-S8-C9 84°; C7-S8-C9-C10 -67°; C15-C16-O17-C18 -98° | 1.75 |

CCC(=O)[C@@H]1C[C@@H]1S[C@H]1[C@@H]2CCC[C@@H]2C[C@@H]1OC(F)(F)F:

| conformer | shape | energy above the lowest (kcal/mol) |
| --- | --- | --- |
| 1 | C1-C2-C3-O4 8°; C2-C3-C5-C6 -165°; C6-C7-S8-C9 -141°; C7-S8-C9-C10 172°; C15-C16-O17-C18 144° | 0.00 |
| 2 | C1-C2-C3-O4 107°; C2-C3-C5-C6 -155°; C6-C7-S8-C9 -136°; C7-S8-C9-C10 170°; C15-C16-O17-C18 95° | 1.31 |
| 3 | C1-C2-C3-O4 104°; C2-C3-C5-C6 -12°; C6-C7-S8-C9 -146°; C7-S8-C9-C10 159°; C15-C16-O17-C18 92° | 1.89 |
| 4 | C1-C2-C3-O4 3°; C2-C3-C5-C6 -179°; C6-C7-S8-C9 85°; C7-S8-C9-C10 -66°; C15-C16-O17-C18 107° | 2.22 |
| 5 | C1-C2-C3-O4 113°; C2-C3-C5-C6 177°; C6-C7-S8-C9 69°; C7-S8-C9-C10 64°; C15-C16-O17-C18 98° | 3.67 |

CCC(=O)[C@@H]1C[C@@H]1S[C@H]1[C@H]2CCC[C@@H]2C[C@H]1OC(F)(F)F:

| conformer | shape | energy above the lowest (kcal/mol) |
| --- | --- | --- |
| 1 | C1-C2-C3-O4 6°; C2-C3-C5-C6 -167°; C6-C7-S8-C9 -136°; C7-S8-C9-C10 171°; C15-C16-O17-C18 -139° | 0.00 |
| 2 | C1-C2-C3-O4 -1°; C2-C3-C5-C6 178°; C6-C7-S8-C9 13°; C7-S8-C9-C10 75°; C15-C16-O17-C18 -142° | 1.77 |
| 3 | C1-C2-C3-O4 -1°; C2-C3-C5-C6 -160°; C6-C7-S8-C9 111°; C7-S8-C9-C10 165°; C15-C16-O17-C18 -140° | 2.46 |
| 4 | C1-C2-C3-O4 91°; C2-C3-C5-C6 2°; C6-C7-S8-C9 72°; C7-S8-C9-C10 88°; C15-C16-O17-C18 -150° | 3.45 |